Bond lengths and angles (computed, gas phase, atoms numbered as in the SMILES, hydrogens last)

**N#C[C@@](N)(CCl)c1ccc(F)cc1**

bond	length (Å)
N1#C2	1.157
C2-C3	1.484
C3-N4	1.453
C3-C5	1.532
C5-Cl6	1.781
C3-C7	1.525
C7:C8	1.393
C8:C9	1.390
C9:C10	1.382
C10-F11	1.340
C10:C12	1.383
C12:C13	1.389
C13:C7	1.395

angle	value (degrees)
N1-C2-C3	178.4
C2-C3-N4	112.0
C2-C3-C5	108.9
C2-C3-C7	109.7
N4-C3-C5	108.6
N4-C3-C7	110.4
C5-C3-C7	107.0
C3-C5-Cl6	112.1
C3-C7-C8	121.3
C3-C7-C13	119.1
C8-C7-C13	119.5
C7-C8-C9	120.6
C8-C9-C10	118.5
C9-C10-F11	118.9

**CC(C)c1ccc(S(C)(=O)=O)nc1**

bond	length (Å)
C1-C2	1.528
C2-C3	1.528
C2-C4	1.509
C4:C5	1.390
C5:C6	1.390
C6:C7	1.384
C7-S8	1.781
S8-C9	1.762
S8=O10	1.431
S8=O11	1.435
C7:N12	1.331
N12:C13	1.331
C13:C4	1.399

angle	value (degrees)
C1-C2-C3	110.9
C1-C2-C4	111.0
C3-C2-C4	111.6
C2-C4-C5	121.7
C2-C4-C13	121.1
C5-C4-C13	117.2
C4-C5-C6	119.8
C5-C6-C7	117.2
C6-C7-S8	119.3
C6-C7-N12	124.9
S8-C7-N12	115.8
C7-S8-C9	102.9
C7-S8-O10	108.5
C7-S8-O11	106.8